## Electron affinities of radicals (calculated, isolated molecules, 298.15 K, ±0.5 kcal/mol)

radical,anion,electron affinity (kcal/mol)
CCOC(=O)[C](O)c1ccccc1,CCOC(=O)[C-](O)c1ccccc1,38.0
CC(=O)[C]1CCC(CO)CC1,CC(=O)[C-]1CCC(CO)CC1,38.1
[CH2]C(=O)C1CCC(CO)CC1,[CH2-]C(=O)C1CCC(CO)CC1,46.5
CC(=O)C1CCC(C[O])CC1,CC(=O)C1CCC(C[O-])CC1,47.3
CCOC(=O)C([O])c1ccccc1,CCOC(=O)C([O-])c1ccccc1,60.9
[O]c1cc(C(=O)Nc2nnon2)c(C(F)(F)F)c([N+](=O)[O-])c1,O=C(Nc1nnon1)c1cc([O-])cc([N+](=O)[O-])c1C(F)(F)F,95.1